Isomers of C5H7F3O3S, computed (isolated molecules, 298.15 K, machine-learned potential, ±2 kJ/mol)

isomer,enthalpy above the lowest of these (kJ/mol)
CS(=O)(=O)/C=C(\O)CC(F)(F)F,47.2
C[S@](=O)/C=C/[C@@H](O)OC(F)(F)F,134.9
C[S@](=O)/C=C(\O)COC(F)(F)F,111.6
C[S@](=O)/C=C/OCOC(F)(F)F,177.8
O=C(CS)C[C@H](O)OC(F)(F)F,0.0
C[S@](=O)C/C(O)=C\OC(F)(F)F,124.7
CS[C@H](O)C(=O)COC(F)(F)F,42.8
CS(=O)(=O)[C@H](O)/C=C/C(F)(F)F,90.6